Electron affinities of radicals (calculated, gas phase, 298.15 K, machine-learned potential, ±0.018 eV)

radical: anion; electron affinity (eV)
O=C([CH][SiH3])CO: O=C([CH-][SiH3])CO; 2.731